Vibrations, calculated (isolated molecules, harmonic)

O=C(CCn1cnnn1)[C@@H]1C[C@H]2CSCS[C@@H]2S1, C10H14N4OS3:

Frequencies (harmonic, cm-1): 30, 42, 45, 70, 79, 86, 133, 162, 190, 212, 233, 242, 267, 290, 308, 338, 355, 378, 422, 436, 487, 511, 601, 635, 674, 676, 689, 724, 733, 735, 742, 777, 808, 814, 850, 870, 918, 924, 945, 965, 978, 993, 1020, 1045, 1056, 1084, 1105, 1119, 1138, 1153, 1174, 1179, 1192, 1197, 1209, 1223, 1226, 1239, 1278, 1282, 1296, 1303, 1330, 1334, 1363, 1382, 1390, 1392, 1432, 1462, 1466, 1471, 1491, 1495, 1525, 1749, 3024, 3030, 3043, 3049, 3067, 3086, 3097, 3099, 3104, 3107, 3130, 3142, 3161, 3293
Zero-point energy: 650 kJ/mol
Entropy at 298.15 K (vibrations below 60 cm^-1 counted as 60): 552.2 J/(mol K)
Rotational constants (GHz): 0.485, 0.269, 0.205

C#C[C@@H](CO)NC(=O)c1ccccc1, C11H11NO2:

Frequencies (harmonic, cm-1): 26, 50, 67, 85, 124, 153, 185, 204, 265, 312, 356, 409, 411, 447, 468, 483, 514, 585, 625, 635, 653, 678, 682, 702, 725, 813, 864, 866, 909, 949, 996, 1012, 1014, 1018, 1049, 1090, 1099, 1108, 1123, 1176, 1182, 1203, 1260, 1274, 1305, 1330, 1354, 1375, 1393, 1481, 1489, 1510, 1524, 1558, 1629, 1653, 1709, 2181, 3002, 3053, 3100, 3177, 3188, 3199, 3209, 3216, 3460, 3645, 3654
Zero-point energy: 522 kJ/mol
Entropy at 298.15 K (vibrations below 60 cm^-1 counted as 60): 477.7 J/(mol K)
Rotational constants (GHz): 1.350, 0.378, 0.304

C=C(C)C[C@@H](C=O)[S@](C)=O, C7H12O2S:

Frequencies (harmonic, cm-1): 52, 70, 82, 91, 132, 184, 209, 222, 254, 272, 300, 351, 353, 422, 435, 480, 594, 688, 694, 703, 863, 889, 921, 957, 961, 988, 1005, 1031, 1048, 1099, 1110, 1116, 1187, 1222, 1267, 1332, 1338, 1400, 1417, 1418, 1457, 1458, 1473, 1481, 1490, 1504, 1706, 1764, 2943, 3006, 3032, 3046, 3070, 3085, 3093, 3133, 3152, 3155, 3163, 3237
Zero-point energy: 470 kJ/mol
Entropy at 298.15 K (vibrations below 60 cm^-1 counted as 60): 457.2 J/(mol K)
Rotational constants (GHz): 1.675, 0.751, 0.569

C=C[C@@H](C[C@H](C=C)[S@@](C)=O)B(O)O, C8H15BO3S:

Frequencies (harmonic, cm-1): 29, 57, 72, 81, 90, 102, 160, 180, 197, 212, 224, 244, 260, 296, 339, 351, 393, 421, 434, 486, 510, 591, 625, 658, 691, 709, 762, 778, 881, 927, 933, 945, 951, 960, 974, 980, 1018, 1022, 1029, 1044, 1067, 1093, 1129, 1153, 1160, 1184, 1244, 1271, 1286, 1323, 1323, 1337, 1347, 1366, 1407, 1443, 1455, 1461, 1466, 1468, 1488, 1685, 1686, 3018, 3048, 3050, 3058, 3073, 3138, 3143, 3150, 3151, 3154, 3171, 3232, 3240, 3542, 3848
Zero-point energy: 601 kJ/mol
Entropy at 298.15 K (vibrations below 60 cm^-1 counted as 60): 519.6 J/(mol K)
Rotational constants (GHz): 0.922, 0.452, 0.430

C=C[C@@H](C[C@H](C=C)[S@](C)=O)B(O)O, C8H15BO3S:

Frequencies (harmonic, cm-1): 40, 49, 63, 78, 89, 104, 158, 175, 196, 214, 224, 258, 286, 304, 334, 365, 383, 424, 441, 508, 533, 566, 591, 657, 686, 705, 754, 780, 863, 925, 934, 943, 953, 955, 968, 980, 1017, 1021, 1031, 1044, 1074, 1105, 1124, 1145, 1166, 1186, 1246, 1268, 1288, 1322, 1325, 1335, 1347, 1367, 1405, 1446, 1455, 1459, 1465, 1471, 1502, 1684, 1686, 3017, 3045, 3050, 3056, 3067, 3137, 3144, 3150, 3152, 3156, 3163, 3231, 3243, 3574, 3847
Zero-point energy: 601 kJ/mol
Entropy at 298.15 K (vibrations below 60 cm^-1 counted as 60): 519.7 J/(mol K)
Rotational constants (GHz): 0.869, 0.471, 0.453

C=C[C@H](C[C@H](C=C)B(O)O)[S@](C)=O, C8H15BO3S:

Frequencies (harmonic, cm-1): 35, 46, 68, 70, 82, 100, 146, 183, 193, 214, 224, 245, 265, 311, 348, 364, 370, 410, 438, 534, 554, 568, 606, 654, 664, 706, 780, 809, 834, 878, 927, 950, 953, 957, 970, 998, 1018, 1023, 1028, 1036, 1071, 1091, 1125, 1130, 1148, 1196, 1227, 1264, 1290, 1326, 1331, 1334, 1360, 1388, 1394, 1430, 1454, 1458, 1458, 1473, 1498, 1680, 1686, 3018, 3036, 3046, 3050, 3096, 3126, 3145, 3151, 3153, 3162, 3166, 3236, 3244, 3552, 3854
Zero-point energy: 601 kJ/mol
Entropy at 298.15 K (vibrations below 60 cm^-1 counted as 60): 522.6 J/(mol K)
Rotational constants (GHz): 0.953, 0.468, 0.367